Bond dissociation enthalpy by substituent, calculated (isolated molecules, 298.15 K, ±0.6 kcal/mol):

substituent	molecule	product	bond dissociation enthalpy (kcal/mol)
methoxycarbonyl	COC(=O)C(CO)Cc1ccc(F)cc1	COC(=O)C(C[O])Cc1ccc(F)cc1 + [H]	107.2
tert-butyl	CC(C)(C)C(CO)Cc1ccc(F)cc1	CC(C)(C)C(C[O])Cc1ccc(F)cc1 + [H]	103.8
benzyl	OCC(Cc1ccccc1)Cc1ccc(F)cc1	[O]CC(Cc1ccccc1)Cc1ccc(F)cc1 + [H]	104.3
phenyl	OCC(Cc1ccc(F)cc1)c1ccccc1	[O]CC(Cc1ccc(F)cc1)c1ccccc1 + [H]	105.3
amino	NC(CO)Cc1ccc(F)cc1	NC(C[O])Cc1ccc(F)cc1 + [H]	106.3
chloro	OCC(Cl)Cc1ccc(F)cc1	[O]CC(Cl)Cc1ccc(F)cc1 + [H]	106.8
H	OCCCc1ccc(F)cc1	[O]CCCc1ccc(F)cc1 + [H]	105.0

substituent	molecule	product	bond dissociation enthalpy (kcal/mol)
carboxy	CC(C)(C)CC(=O)CC(=O)O	CC(C)(C)[CH]C(=O)CC(=O)O + [H]	92.2
H	CC(=O)CC(C)(C)C	CC(=O)[CH]C(C)(C)C + [H]	92.4
nitro	CC(C)(C)CC(=O)C[N+](=O)[O-]	CC(C)(C)[CH]C(=O)C[N+](=O)[O-] + [H]	91.7
aminomethyl	CC(C)(C)CC(=O)CCN	CC(C)(C)[CH]C(=O)CCN + [H]	92.4
hydroxymethyl	CC(C)(C)CC(=O)CCO	CC(C)(C)[CH]C(=O)CCO + [H]	92.2
vinyl	C=CCC(=O)CC(C)(C)C	C=CCC(=O)[CH]C(C)(C)C + [H]	92.3
acetyl	CC(=O)CC(=O)CC(C)(C)C	CC(=O)CC(=O)[CH]C(C)(C)C + [H]	92.3
phenyl	CC(C)(C)CC(=O)Cc1ccccc1	CC(C)(C)[CH]C(=O)Cc1ccccc1 + [H]	92.5